Enthalpies of isomers, calculated (isolated molecules, 298.15 K):

C8H14O2 (±0.5 kcal/mol):

isomer: enthalpy above the lowest of these (kcal/mol)
C=C[C@H](OC)OC/C=C/C: 61.4
CC(=O)CC(C)(C)C(C)=O: 10.0
C=CCOC/C=C/CCO: 60.4
C=CC[C@H](C)CC(=O)OC: 22.1
COCC(=C=O)CC(C)C: 46.5
CC(C)[C@H]1C[C@@H](C)C(=O)O1: 0.0
CC(C)COC(=O)C1CC1: 23.8
OC[C@H]1CO[C@H](C2CC2)C1: 47.0
CO/C=C/[C@H](O)C1CCC1: 59.0
COCC=C=CCCOC: 81.7
CC#CC[C@H](CO)CCO: 58.4
CC[C@H](C=O)/C=C/COC: 48.9

C7H14NOP (±0.2 kcal/mol):

CC(=O)N[C@H]1C[C@H]1P(C)C: 0.2
CC(=O)N[C@H]1C[C@@H]1P(C)C: 0.0

C14H9F3O (±0.3 kcal/mol):

C#C/C(=C/C=C)C(=O)c1ccc(C(F)(F)F)cc1: 2.0
C#C/C(=C\C=C)C(=O)c1ccc(C(F)(F)F)cc1: 0.0

C6H10N2OSi (±0.5 kcal/mol):

NCO[SiH2]c1ccncc1: 0.0
COCc1ccnc([SiH3])n1: 41.7
CC(=O)Cc1cc([SiH3])[nH]n1: 31.0

C7H11NO2 (±0.5 kcal/mol):

C=CN1C[C@H](CO)CC1=O: 8.4
CC/C=C/C(=O)CC(N)=O: 1.1
CCc1cc(CCO)on1: 35.4
CN(C)c1cocc1CO: 37.5
COC(=O)C(C)(C)CC#N: 0.0
O=C(O)C/C=N/CC1CC1: 23.4
O=CCC(=O)NCC1CC1: 21.6
CC(C)CC=C=C[N+](=O)[O-]: 101.7
CC(=O)NC=C=CCCO: 34.4
C=CC[N@]1C[C@@H]1C(=O)OC: 46.7
C=CC(C=C)OC(=O)CN: 30.3
C=C[C@H](C=O)N/C=C\OC: 57.2

C11H19N3 (±0.2 kcal/mol):

Cc1[nH]nc2c1CC[C@H]2[C@@H](C)N(C)C: 0.0
Cc1[nH]nc2c1CC[C@H]2[C@H](C)N(C)C: 0.7

C18H19NO2 (±0.3 kcal/mol):

C=C/C(=C(\O)c1cc(C#N)ccc1C=O)C1CCCCC1: 0.0
C=C/C(=C(/O)c1cc(C#N)ccc1C=O)C1CCCCC1: 1.7

C15H29N3O (±0.3 kcal/mol):

CCO[C@H]1CCC[C@H]2NCC[C@]3(N(C)C)NCC[C@]213: 32.3
CCO[C@H]1CCC[C@H]2NCC[C@@]3(N(C)C)NCC[C@]213: 0.0
CCO[C@H]1CCC[C@H]2NCC[C@@]3(N(C)C)NCC[C@@]213: 14.5
CCO[C@H]1CCC[C@H]2NCC[C@]3(N(C)C)NCC[C@@]213: 5.6